# Calculated electron affinities of radicals (gas phase, 298.15 K, ±0.6 kcal/mol)

| radical | anion | electron affinity (kcal/mol) |
| --- | --- | --- |
| COCC=Cc1cccc(C[O])c1 | COCC=Cc1cccc(C[O-])c1 | 52.9 |